Proton affinities, calculated (isolated molecules, 298.15 K, ±0.5 kcal/mol)

**C=CS(=O)(=O)CCS**

| ion formed | atom | proton affinity (kcal/mol) |
| --- | --- | --- |
| C=CS(=O)(=[OH+])CCS | O | 198.2 |

**C=CS(=O)(=O)CCS(C)(=O)=O**

| ion formed | atom | proton affinity (kcal/mol) |
| --- | --- | --- |
| C=CS(=O)(=[OH+])CCS(C)(=O)=O | O | 205.9 |
| C=CS(=O)(=O)CCS(C)(=O)=[OH+] | O | 205.7 |

**C=CS(=O)(=O)CCS(C)=O**

| ion formed | atom | proton affinity (kcal/mol) |
| --- | --- | --- |
| C=CS(=O)(=O)CCS(C)=[OH+] | O | 219.8 |

**C=CS(=O)(=O)CC[N+](=O)[O-]**

| ion formed | atom | proton affinity (kcal/mol) |
| --- | --- | --- |
| C=CS(=O)(=[OH+])CC[N+](=O)[O-] | O | 194.1 |